One bond to hydrogen stretched or pressed: calculated positions (Å) and forces (kcal/mol/Å, ±0.2); atoms in the order of the SMILES, hydrogens last

molecule,bond,relaxed length (Å),length (Å),"force on H, away from its neighbour (kcal/mol/Å)",energy above the relaxed shape (kcal/mol)
CC#CC(=O)/C=C\[C@H](O)C(=O)OC,C8–H19,1.091,0.959,146.5,8.4
CC(=O)O[C@H]1C(=O)NC(=O)[C@H]1[N+](=O)[O-],C1–H15,1.087,1.414,-105.7,23.1

# CC#CC(=O)/C=C\[C@H](O)C(=O)OC

atom x y z Fx Fy Fz
C1 -4.443 0.385 2.738 0.1 0.1 -0.7
C2 -3.299 0.330 1.837 -1.2 0.0 0.9
C3 -2.353 0.310 1.086 1.6 0.0 -0.9
C4 -1.213 0.268 0.184 -0.8 1.1 0.4
O5 -0.795 1.281 -0.347 0.6 -1.1 -0.8
C6 -0.641 -1.079 -0.029 0.3 -0.4 -1.0
C7 0.281 -1.387 -0.950 1.2 -2.9 1.4
C8 0.935 -0.465 -1.936 77.8 -113.1 21.2
O9 1.115 -1.149 -3.151 0.8 -1.1 -2.6
C10 2.295 0.007 -1.435 2.9 -1.7 1.0
O11 3.298 -0.124 -2.095 -0.3 0.2 0.4
O12 2.242 0.579 -0.241 -0.5 -0.4 -0.7
C13 3.496 1.087 0.236 0.3 0.2 -0.6
H14 -4.912 -0.593 2.829 0.0 -0.1 0.1
H15 -4.125 0.708 3.727 0.1 0.1 0.3
H16 -5.181 1.093 2.369 0.0 -0.1 0.1
H17 -1.043 -1.866 0.595 -0.2 -0.2 0.1
H18 0.600 -2.419 -1.045 -0.1 0.1 0.4
H19 0.399 0.322 -2.054 -82.4 119.5 -19.7
H20 2.045 -1.036 -3.386 -0.3 -0.4 0.0
H21 3.870 1.849 -0.442 0.1 -0.1 0.1
H22 3.282 1.509 1.210 -0.1 0.2 0.4
H23 4.223 0.283 0.311 0.0 -0.1 0.1

# CC(=O)O[C@H]1C(=O)NC(=O)[C@H]1[N+](=O)[O-]

atom x y z Fx Fy Fz
C1 1.627 1.857 -2.039 55.8 10.1 63.9
C2 0.349 1.342 -1.467 7.0 -0.7 7.3
O3 -0.712 1.898 -1.436 -0.5 1.2 -1.5
O4 0.536 0.095 -0.932 -1.1 -0.3 -0.4
C5 -0.605 -0.446 -0.320 -0.2 0.4 -0.8
C6 -0.483 -1.965 -0.235 0.5 -0.8 -0.4
O7 -0.069 -2.709 -1.076 -0.4 0.5 0.5
N8 -1.017 -2.326 0.993 0.0 0.4 0.0
C9 -1.259 -1.276 1.854 -0.3 -0.5 0.2
O10 -1.724 -1.345 2.957 0.1 0.1 -0.2
C11 -0.820 0.000 1.132 0.3 0.0 0.2
N12 0.499 0.435 1.693 0.4 -0.2 0.0
O13 1.271 -0.446 2.030 -0.2 -0.2 0.0
O14 0.719 1.631 1.712 0.0 0.5 0.0
H15 2.566 2.007 -0.993 -70.7 -11.4 -77.7
H16 2.029 1.138 -2.748 5.2 -0.1 4.4
H17 1.446 2.812 -2.520 4.0 1.2 4.6
H18 -1.500 -0.203 -0.896 0.0 -0.1 0.1
H19 -1.128 -3.288 1.274 0.0 0.1 -0.1
H20 -1.509 0.826 1.258 0.0 0.1 0.0